## Conformers, computed (isolated molecules, atoms numbered as in the SMILES, hydrogens last, ±0.4 kJ/mol)

### Cc1ccccc1/N=N/[C@@H]1C[C@@H]2C[C@H](C)C[C@]23CNC[C@H]3O1

| conformer | shape | ΔE (kJ/mol) |
| --- | --- | --- |
| 1 | C6-C7-N8-N9 18°; N8-N9-C10-C11 -96° | 0.0 |
| 2 | C6-C7-N8-N9 -19°; N8-N9-C10-C11 116° | 3.2 |
| 3 | C6-C7-N8-N9 -2°; N8-N9-C10-C11 117° | 3.5 |
| 4 | C6-C7-N8-N9 147°; N8-N9-C10-C11 -102° | 7.4 |

### Cc1ccccc1/N=N/[C@@H]1C[C@H]2C[C@@H](C)C[C@@]23CNC[C@@H]3O1

| conformer | shape | ΔE (kJ/mol) |
| --- | --- | --- |
| 1 | C6-C7-N8-N9 -19°; N8-N9-C10-C11 -118° | 0.0 |
| 2 | C6-C7-N8-N9 -18°; N8-N9-C10-C11 -117° | 0.7 |
| 3 | C6-C7-N8-N9 23°; N8-N9-C10-C11 -110° | 0.8 |
| 4 | C6-C7-N8-N9 -5°; N8-N9-C10-C11 105° | 4.5 |
| 5 | C6-C7-N8-N9 158°; N8-N9-C10-C11 -106° | 6.5 |

### Cc1ccccc1/N=N/[C@@H]1C[C@H]2C[C@@H](C)C[C@]23CNC[C@@H]3O1

| conformer | shape | ΔE (kJ/mol) |
| --- | --- | --- |
| 1 | C6-C7-N8-N9 10°; N8-N9-C10-C11 -93°; N9 on C10 equatorial; C13 on C12 axial; C16 on C17 equatorial; C18 on C17 axial; C20 on C21 equatorial | 0.0 |
| 2 | C6-C7-N8-N9 -15°; N8-N9-C10-C11 -97°; N9 on C10 equatorial; C13 on C12 axial; C16 on C17 equatorial; C18 on C17 axial; C20 on C21 equatorial | 0.2 |
| 3 | C6-C7-N8-N9 13°; N8-N9-C10-C11 115°; N9 on C10 equatorial; C13 on C12 axial; C16 on C17 equatorial; C18 on C17 axial; C20 on C21 equatorial | 5.6 |
| 4 | C6-C7-N8-N9 -15°; N8-N9-C10-C11 112°; N9 on C10 equatorial; C13 on C12 axial; C16 on C17 equatorial; C18 on C17 axial; C20 on C21 equatorial | 5.6 |
| 5 | C6-C7-N8-N9 -23°; N8-N9-C10-C11 -81° | 7.7 |